Enthalpies of homolysis, computed (gas phase, 298.15 K, some bonds left out, from a machine-learned potential, ±0.5 kcal/mol):

CC(=O)NC(N)C(=O)OCCl:

bond	radicals formed	enthalpy of homolysis (kcal/mol)
C-N	CC(=O)N[CH]C(=O)OCCl + amino radical, [NH2]	70.7
C-N	CC([NH])=O + N[CH]C(=O)OCCl	77.7
C-H	CC(=O)N[C](N)C(=O)OCCl + hydrogen atom, [H]	81.2
C-Cl	[CH2]OC(=O)C(N)NC(C)=O + chlorine atom, [Cl]	81.3
C-C	CC(=O)N[CH]N + O=[C]OCCl	85.7
C-O	CC(=O)NC(N)C([O])=O + [CH2]Cl	86.1
C-C	methyl radical, [CH3] + NC(N[C]=O)C(=O)OCCl	88.5
C-O	CC(=O)NC(N)[C]=O + [O]CCl	96.4
C-N	acetyl radical, C[C]=O + [NH]C(N)C(=O)OCCl	97.3
C-H	[CH2]C(=O)NC(N)C(=O)OCCl + hydrogen atom, [H]	98.6
C-H	CC(=O)NC(N)C(=O)O[CH]Cl + hydrogen atom, [H]	99.1
N-H	CC(=O)NC([NH])C(=O)OCCl + hydrogen atom, [H]	102.6

Nc1cnc(O)[nH]1:

bond	radicals formed	enthalpy of homolysis (kcal/mol)
O-H	Nc1cnc([O])[nH]1 + hydrogen atom, [H]	71.7
N-H	NC1=CN=C(O)[N]1 + hydrogen atom, [H]	73.6
N-H	[NH]c1cnc(O)[nH]1 + hydrogen atom, [H]	77.3
C-N	amino radical, [NH2] + Oc1nc[c][nH]1	109.1
C-H	Nc1[c]nc(O)[nH]1 + hydrogen atom, [H]	118.0
C-O	Nc1cn[c][nH]1 + hydroxyl radical, [OH]	118.2

NCCC(=O)Nc1cccc(O)c1:

bond	radicals formed	enthalpy of homolysis (kcal/mol)
C-C	[CH2]N + [CH2]C(=O)Nc1cccc(O)c1	81.8
C-N	NCC[C]=O + [NH]c1cccc(O)c1	86.3
O-H	NCCC(=O)Nc1cccc([O])c1 + hydrogen atom, [H]	87.8
C-N	amino radical, [NH2] + [CH2]CC(=O)Nc1cccc(O)c1	88.6
C-C	[CH2]CN + O=[C]Nc1cccc(O)c1	91.3
C-H	N[CH]CC(=O)Nc1cccc(O)c1 + hydrogen atom, [H]	92.6
C-H	NC[CH]C(=O)Nc1cccc(O)c1 + hydrogen atom, [H]	95.7
N-H	NCCC(=O)[N]c1cccc(O)c1 + hydrogen atom, [H]	100.3
N-H	[NH]CCC(=O)Nc1cccc(O)c1 + hydrogen atom, [H]	100.8
C-O	NCCC(=O)Nc1c[c]ccc1 + hydroxyl radical, [OH]	112.1
C-H	NCCC(=O)Nc1c[c]cc(O)c1 + hydrogen atom, [H]	112.6
C-N	[NH]C(=O)CCN + Oc1c[c]ccc1	112.9
C-H	NCCC(=O)Nc1[c]c(O)ccc1 + hydrogen atom, [H]	113.4
C-H	NCCC(=O)Nc1[c]ccc(O)c1 + hydrogen atom, [H]	114.3
C-H	NCCC(=O)Nc1cc[c]c(O)c1 + hydrogen atom, [H]	114.7

CS(=O)(=O)c1nnnn1C(=O)c1cnnnc1:

bond	radicals formed	enthalpy of homolysis (kcal/mol)
C-S	methyl radical, [CH3] + O=C(c1cnnnc1)n1nnnc1[S](=O)=O	76.7
C-S	C[S](=O)=O + O=C(c1cnnnc1)n1[c]nnn1	80.8
C-N	CS(=O)(=O)C1=NN=N[N]1 + O=[C]c1cnnnc1	94.3
C-C	CS(=O)(=O)c1nnnn1[C]=O + [c]1cnnnc1	98.0
C-H	[CH2]S(=O)(=O)c1nnnn1C(=O)c1cnnnc1 + hydrogen atom, [H]	105.6
C-H	CS(=O)(=O)c1nnnn1C(=O)c1[c]nnnc1 + hydrogen atom, [H]	108.1

CC(C)C(C)Cc1ccccc1:

bond	radicals formed	enthalpy of homolysis (kcal/mol)
C-C	C[CH]C(C)C + benzyl radical, [CH2]c1ccccc1	75.3
C-C	isopropyl radical, C[CH]C + C[CH]Cc1ccccc1	85.5
C-C	methyl radical, [CH3] + C[CH]C(C)Cc1ccccc1	87.4
C-H	CC(C)C(C)[CH]c1ccccc1 + hydrogen atom, [H]	87.8
C-C	CC(C)[CH]Cc1ccccc1 + methyl radical, [CH3]	88.1
C-H	C[C](C)C(C)Cc1ccccc1 + hydrogen atom, [H]	95.8
C-H	C[C](Cc1ccccc1)C(C)C + hydrogen atom, [H]	96.6
C-H	[CH2]C(C)C(C)Cc1ccccc1 + hydrogen atom, [H]	101.2
C-H	[CH2]C(Cc1ccccc1)C(C)C + hydrogen atom, [H]	101.3
C-C	[CH2]C(C)C(C)C + phenyl radical, [c]1ccccc1	102.8
C-H	CC(C)C(C)Cc1[c]cccc1 + hydrogen atom, [H]	112.3
C-H	CC(C)C(C)Cc1c[c]ccc1 + hydrogen atom, [H]	112.4
C-H	CC(C)C(C)Cc1cc[c]cc1 + hydrogen atom, [H]	112.8

Clc1ccc(C2CCC(c3ccccc3)C2)cc1:

bond	radicals formed	enthalpy of homolysis (kcal/mol)
C-H	Clc1ccc([C]2CCC(c3ccccc3)C2)cc1 + hydrogen atom, [H]	82.7
C-H	Clc1ccc(C2CC[C](c3ccccc3)C2)cc1 + hydrogen atom, [H]	83.0
C-H	Clc1ccc(C2[CH]CC(c3ccccc3)C2)cc1 + hydrogen atom, [H]	96.0
C-H	Clc1ccc(C2[CH]C(c3ccccc3)CC2)cc1 + hydrogen atom, [H]	96.0
C-H	Clc1ccc(C2C[CH]C(c3ccccc3)C2)cc1 + hydrogen atom, [H]	96.1
C-Cl	chlorine atom, [Cl] + [c]1ccc(C2CCC(c3ccccc3)C2)cc1	97.3
C-C	Clc1ccc(C2C[CH]CC2)cc1 + phenyl radical, [c]1ccccc1	99.1
C-C	Clc1cc[c]cc1 + [CH]1CCC(c2ccccc2)C1	100.0
C-H	Clc1c[c]c(C2CCC(c3ccccc3)C2)cc1 + hydrogen atom, [H]	112.1
C-H	Clc1ccc(C2CCC(c3[c]cccc3)C2)cc1 + hydrogen atom, [H]	112.1
C-H	Clc1ccc(C2CCC(c3c[c]ccc3)C2)cc1 + hydrogen atom, [H]	112.5
C-H	Clc1ccc(C2CCC(c3cc[c]cc3)C2)cc1 + hydrogen atom, [H]	113.0
C-H	Clc1[c]cc(C2CCC(c3ccccc3)C2)cc1 + hydrogen atom, [H]	114.2

FC1CNSC1:

bond	radicals formed	enthalpy of homolysis (kcal/mol)
N-H	FC1C[N]SC1 + hydrogen atom, [H]	80.6
C-H	FC1[CH]SNC1 + hydrogen atom, [H]	90.9
C-H	FC1[CH]NSC1 + hydrogen atom, [H]	95.3
C-H	F[C]1CNSC1 + hydrogen atom, [H]	101.2
C-F	fluorine atom, [F] + [CH]1CNSC1	113.7